## Reaction enthalpies from bond strengths, calculated (gas phase, 298.15 K, bond dissociation enthalpies in kcal/mol, from a machine-learned potential, ±0.6 kcal/mol)

N#CC1CC(=O)N(C(=O)O)C1 + ClCl → N#CC1(Cl)CC(=O)N(C(=O)O)C1 + Cl: ΔH -24.1 kcal/mol
  broken: C-H in N#CC1CC(=O)N(C(=O)O)C1 89.9, Cl-Cl in ClCl 57.8
  formed: C-Cl in N#CC1(Cl)CC(=O)N(C(=O)O)C1 68.8, H-Cl in Cl 103.0

CC(C)(C)c1nccc(F)n1 + OO → Oc1nccc(F)n1 + CC(C)(C)O: ΔH -65.2 kcal/mol
  broken: C-C in CC(C)(C)c1nccc(F)n1 99.8, O-O in OO 50.1
  formed: C-O in Oc1nccc(F)n1 119.0, C-O in CC(C)(C)O 96.1